**Conformers, calculated (gas phase, atoms numbered as in the SMILES, hydrogens last, ±0.1 kcal/mol)**

O=[N+]([O-])c1ccc(CO[SiH2]S)cc1

conformer	shape	relative energy (kcal/mol)
1	O1-N2-C4-C5 -180°; C6-C7-C8-O9 -49°; C7-C8-O9-Si10 -68°; C8-O9-Si10-S11 -51°; O9-Si10-S11-H20 -67°	0.00
2	O1-N2-C4-C5 -180°; C6-C7-C8-O9 22°; C7-C8-O9-Si10 105°; C8-O9-Si10-S11 -51°; O9-Si10-S11-H20 -63°	0.09
3	O1-N2-C4-C5 -2°; C6-C7-C8-O9 120°; C7-C8-O9-Si10 -107°; C8-O9-Si10-S11 51°; O9-Si10-S11-H20 63°	0.34
4	O1-N2-C4-C5 1°; C6-C7-C8-O9 -113°; C7-C8-O9-Si10 134°; C8-O9-Si10-S11 -54°; O9-Si10-S11-H20 -66°	0.66
5	O1-N2-C4-C5 -179°; C6-C7-C8-O9 81°; C7-C8-O9-Si10 165°; C8-O9-Si10-S11 -60°; O9-Si10-S11-H20 -69°	0.80

NNc1cnc2[nH]ccc2n1

conformer	shape	relative energy (kcal/mol)
1	H12-N1-N2-C3 -25°; N1-N2-C3-C4 167°	0.00
2	H12-N1-N2-C3 -148°; N1-N2-C3-C4 31°	1.40
3	H12-N1-N2-C3 33°; N1-N2-C3-C4 31°	1.50

O=C(COc1ccccc1)O/N=C/O

conformer	shape	relative energy (kcal/mol)
1	O1-C2-C3-O4 -162°; C2-C3-O4-C5 69°; C3-O4-C5-C6 1°; O1-C2-O11-N12 -2°; C2-O11-N12-C13 147°	0.00
2	O1-C2-C3-O4 -160°; C2-C3-O4-C5 69°; C3-O4-C5-C6 1°; O1-C2-O11-N12 0°; C2-O11-N12-C13 163°	0.00
3	O1-C2-C3-O4 -159°; C2-C3-O4-C5 69°; C3-O4-C5-C6 1°; O1-C2-O11-N12 1°; C2-O11-N12-C13 169°	0.03
4	O1-C2-C3-O4 8°; C2-C3-O4-C5 75°; C3-O4-C5-C6 178°; O1-C2-O11-N12 0°; C2-O11-N12-C13 173°	0.87

O=C(COc1ccccc1)O/N=C\O

conformer	shape	relative energy (kcal/mol)
1	O1-C2-C3-O4 164°; C2-C3-O4-C5 -61°; C3-O4-C5-C6 164°; O1-C2-O11-N12 1°; C2-O11-N12-C13 -145°	0.00
2	O1-C2-C3-O4 1°; C2-C3-O4-C5 77°; C3-O4-C5-C6 -1°; O1-C2-O11-N12 178°; C2-O11-N12-C13 -179°	0.94
3	O1-C2-C3-O4 -176°; C2-C3-O4-C5 -180°; C3-O4-C5-C6 0°; O1-C2-O11-N12 0°; C2-O11-N12-C13 180°	2.04

Nc1ccc(C[C@@H](F)c2ccco2)cc1

conformer	shape	relative energy (kcal/mol)
1	H16-N1-C2-C3 156°; C4-C5-C6-C7 -90°; C5-C6-C7-F8 174°; C6-C7-C9-C10 126°	0.00
2	H16-N1-C2-C3 157°; C4-C5-C6-C7 -83°; C5-C6-C7-F8 175°; C6-C7-C9-C10 129°	0.02
3	H16-N1-C2-C3 156°; C4-C5-C6-C7 87°; C5-C6-C7-F8 -64°; C6-C7-C9-C10 -112°	1.07
4	H16-N1-C2-C3 -157°; C4-C5-C6-C7 97°; C5-C6-C7-F8 63°; C6-C7-C9-C10 135°	1.12

O=C(/C=C(/O)c1ccccc1)CF

conformer	shape	relative energy (kcal/mol)
1	O1-C2-C3-C4 -4°; C3-C4-O5-H15 -172°; C3-C4-C6-C7 -130°; O1-C2-C12-F13 -179°	0.00
2	O1-C2-C3-C4 4°; C3-C4-O5-H15 -4°; C3-C4-C6-C7 -43°; O1-C2-C12-F13 179°	0.08
3	O1-C2-C3-C4 1°; C3-C4-O5-H15 172°; C3-C4-C6-C7 132°; O1-C2-C12-F13 0°	1.64
4	O1-C2-C3-C4 150°; C3-C4-O5-H15 -8°; C3-C4-C6-C7 138°; O1-C2-C12-F13 155°	1.72